Bond strengths of CCC(=N)OC, computed (gas phase, 298.15 K, ±0.4 kcal/mol):

bond: radicals formed; bond dissociation enthalpy (kcal/mol)
- C-C: [CH3] + [CH2]C(=N)OC; 83.5
- C-C: [CH2]C + CO[C]=N; 93.7
- C-O: CC[C]=N + C[O]; 97.6
- C-O: CCC(=N)[O] + [CH3]; 77.5
- C-H: [CH2]CC(=N)OC + [H]; 101.2
- C-H: C[CH]C(=N)OC + [H]; 94.5
- N-H: CCC(=[N])OC + [H]; 98.0
- C-H: [CH2]OC(=N)CC + [H]; 99.0